Deprotonation enthalpies (computed, isolated molecules, 298.15 K, ±0.5 kcal/mol)

COC1(Br)CC(C(=O)C[N+](=O)[O-])(C(C)C)O1:

ion formed: atom | deprotonation enthalpy (kcal/mol)
COC1(Br)CC(C(=O)[CH-][N+](=O)[O-])(C(C)C)O1: C | 324.4

CC(=O)Nc1csc(N)n1:

CC(=O)Nc1csc([NH-])n1: N | 348.7
CC(=O)[N-]c1csc(N)n1: N | 350.1
[CH2-]C(=O)Nc1csc(N)n1: C | 369.3

O=C(CCl)Nc1ccccc1:

O=C(CCl)[N-]c1ccccc1: N | 344.2
O=C([CH-]Cl)Nc1ccccc1: C | 358.9

CCCCC(N)=O:

CCCCC([NH-])=O: N | 360.4
CCC[CH-]C(N)=O: C | 374.7

C#Cc1ccc([N+](=O)[O-])o1:

[C-]#Cc1ccc([N+](=O)[O-])o1: C | 353.0

NNc1cccc(S)c1:

NNc1cccc([S-])c1: S | 338.7
N[N-]c1cccc(S)c1: N | 357.3
[NH-]Nc1cccc(S)c1: N | 376.2

NNC1CCC(C=Nc2ccccc2)Cc2ncccc2S1:

[NH-]NC1CCC(C=Nc2ccccc2)Cc2ncccc2S1: N | 381.8

O=C(NC(S)Cl)c1ccccc1:

O=C(NC([S-])Cl)c1ccccc1: S | 329.6
O=C([N-]C(S)Cl)c1ccccc1: N | 335.4

CC(=O)NCC(=O)c1cccc(C(C)=O)c1:

CC(=O)N[CH-]C(=O)c1cccc(C(C)=O)c1: C | 341.5
CC(=O)[N-]CC(=O)c1cccc(C(C)=O)c1: N | 346.3
[CH2-]C(=O)c1cccc(C(=O)CNC(C)=O)c1: C | 354.0
[CH2-]C(=O)NCC(=O)c1cccc(C(C)=O)c1: C | 360.3

CC(=O)c1cccc(NC(=O)C[N+](=O)[O-])c1:

CC(=O)c1cccc(NC(=O)[CH-][N+](=O)[O-])c1: C | 320.5
CC(=O)c1cccc([N-]C(=O)C[N+](=O)[O-])c1: N | 329.3
[CH2-]C(=O)c1cccc(NC(=O)C[N+](=O)[O-])c1: C | 356.5

CC(=O)NCSCCc1ccccc1:

CC(=O)[N-]CSCCc1ccccc1: N | 347.5
[CH2-]C(=O)NCSCCc1ccccc1: C | 363.4

Cc1cocc1C(=O)O:

Cc1cocc1C(=O)[O-]: O | 341.2